# Enthalpies of isomers of C4H5F3O2 (computed, isolated molecules, 298.15 K, ±0.19 kcal/mol)

isomer: relative enthalpy (kcal/mol)
O/C=C(\O)CC(F)(F)F: 0.0
O/C=C(/O)CC(F)(F)F: 4.2